Bond lengths and angles of O[C@@H](COc1cc(F)ccn1)[C@@H]1C[C@H]2CCSC[C@@H]2C1 (computed, gas phase, atoms numbered as in the SMILES, hydrogens last)

bond: length (Å)
- O1-C2: 1.414
- C2-C3: 1.523
- C3-O4: 1.439
- O4-C5: 1.338
- C5:C6: 1.401
- C6:C7: 1.371
- C7-F8: 1.333
- C7:C9: 1.392
- C9:C10: 1.378
- C10:N11: 1.345
- C2-C12: 1.529
- C12-C13: 1.553
- C13-C14: 1.525
- C14-C15: 1.517
- C15-C16: 1.525
- C16-S17: 1.810
- S17-C18: 1.812
- C18-C19: 1.515
- C19-C20: 1.526
- N11:C5: 1.324
- C20-C12: 1.546
- C19-C14: 1.526
- O1-H21: 0.970
- C2-H22: 1.096
- C3-H23: 1.090
- C3-H24: 1.088
- C6-H25: 1.078
- C9-H26: 1.078
- C10-H27: 1.081
- C12-H28: 1.093
- C13-H29: 1.090
- C13-H30: 1.093
- C14-H31: 1.098
- C15-H32: 1.094
- C15-H33: 1.093
- C16-H34: 1.089
- C16-H35: 1.092
- C18-H36: 1.090
- C18-H37: 1.093
- C19-H38: 1.096
- C20-H39: 1.093
- C20-H40: 1.089

angle: value (degrees)
- O1-C2-C3: 113.3
- O1-C2-C12: 111.5
- C3-C2-C12: 114.1
- C2-C3-O4: 116.4
- C3-O4-C5: 119.2
- O4-C5-C6: 115.9
- O4-C5-N11: 120.3
- C6-C5-N11: 123.8
- C5-C6-C7: 116.4
- C6-C7-F8: 119.2
- C6-C7-C9: 121.8
- F8-C7-C9: 119.0
- C7-C9-C10: 116.4
- C9-C10-N11: 123.9